Reaction energies, calculated (isolated molecules, 298.15 K, ±2 to 5 kJ/mol)

reaction: reaction enthalpy (kJ/mol)
- CSC(O)CC(=O)CS(C)=O + CO -> COC(O)(CC(O)SC)CS(C)=O: -44.4
- CSC(O)CC(=O)CS(C)=O + C -> CCC(=O)CS(C)=O + CSCO: 30.2
- CSC(O)CC(=O)CS(C)=O + ClCl -> CS(=O)CC(=O)CC(O)SCCl + Cl: -107.6
- CSC(O)CC(=O)CS(C)=O + O -> CSC(O)CC(O)(O)CS(C)=O: -33.5
- CSC(O)CC(=O)CS(C)=O + C -> CC(=O)CS(C)=O + CSC(C)O: 15.6
- CSC(O)CC(=O)CS(C)=O -> CSC(=O)CC(=O)CS(C)=O + [H][H]: 41.3
- CSC(O)CC(=O)CS(C)=O + [H][H] -> CSC(O)CC(O)CS(C)=O: -65.0
- CSC(O)CC(=O)CS(C)=O + ClCl -> CSC(O)CC(=O)CS(=O)CCl + Cl: -98.1
- CSCC(=O)CC(O)C#N + O -> CSCC(O)(O)CC(O)C#N: -19.9
- CSCC(=O)CC(O)C#N + C -> CCC(O)C#N + CSCC=O: 42.5
- CSCC(=O)CC(O)C#N + C -> CC(O)C#N + CSCC(C)=O: 13.4
- CSCC(=O)CC(O)C#N + O -> CSCC(=O)CC(O)C(N)=O: -102.0
- CSCC(=O)CC(O)C#N + [H][H] -> CSCC(O)CC(O)C#N: -63.2
- CSCC(=O)CC(O)C#N + ClCl -> CSCC(=O)C(Cl)C(O)C#N + Cl: -110.6
- CSCC(=O)CC(O)C#N + OO -> CS(=O)CC(=O)CC(O)C#N + O: -218.7
- CSCC(=O)CC(O)C#N + CO -> COC(O)(CSC)CC(O)C#N: -33.8
- CSCC(=O)CC(O)[SiH3] + C -> CC(O)[SiH3] + CSCC(C)=O: 22.0
- CSCC(=O)CC(O)[SiH3] + ClCl -> CSCC(=O)C(Cl)C(O)[SiH3] + Cl: -113.6
- CSCC(=O)CC(O)[SiH3] -> CSCC(=O)C=C[SiH3] + O: 23.1
- CSCC(=O)CC(O)[SiH3] -> CSCC(=O)CC(=O)[SiH3] + [H][H]: 83.8
- CSCC(=O)CC(O)[SiH3] + [H][H] -> CSCC(O)CC(O)[SiH3]: -57.6
- CSCC(=O)CC(O)[SiH3] + C#N -> CSCC(O)(C#N)CC(O)[SiH3]: -38.4
- CSCC(=O)CC(O)[SiH3] + C -> CCC(O)[SiH3] + CSCC=O: 52.3
- CSCC(=O)CC(O)[SiH3] + CO -> COC(O)(CSC)CC(O)[SiH3]: -27.8
- CSCC(=O)CC(O)c1ccc([N+](=O)[O-])cc1 + 3 [H][H] -> CSCC(=O)CC(O)c1ccc(N)cc1 + 2 O: -457.4
- CSCC(=O)CC(O)c1ccc([N+](=O)[O-])cc1 + O[N+](=O)[O-] -> CSCC(=O)CC(O)c1ccc([N+](=O)[O-])cc1[N+](=O)[O-] + O: -105.5
- CSCC(=O)CC(O)c1ccc([N+](=O)[O-])cc1 + CN -> CN=C(CSC)CC(O)c1ccc([N+](=O)[O-])cc1 + O: -2.2
- CSCC(=O)CC(O)c1ccc([N+](=O)[O-])cc1 + ClCl -> CSC(Cl)C(=O)CC(O)c1ccc([N+](=O)[O-])cc1 + Cl: -104.5
- CSCC(=O)CC(O)c1ccc([N+](=O)[O-])cc1 + C -> CSCC(=O)CCO + Cc1ccc([N+](=O)[O-])cc1: 23.8
- CSCC(=O)CC(O)c1ccc([N+](=O)[O-])cc1 + C -> CCC(O)c1ccc([N+](=O)[O-])cc1 + CSCC=O: 50.0
- CSCC(=O)CC(O)c1ccc([N+](=O)[O-])cc1 -> CSCC(=O)CC(=O)c1ccc([N+](=O)[O-])cc1 + [H][H]: 72.2
- CSCC(=O)CC(O)c1ccc([N+](=O)[O-])cc1 + NO -> CSCC(CC(O)c1ccc([N+](=O)[O-])cc1)=NO + O: -44.1
- CSCC(=O)CCO + CO -> COC(O)(CCO)CSC: -33.8
- CSCC(=O)CCO + CN -> CN=C(CCO)CSC + O: -0.2
- CSCC(=O)CCO + ClCl -> CSCC(=O)CC(O)Cl + Cl: -142.8
- CSCC(=O)CCO + C -> CCSC + O=CCCO: 44.3
- CSCC(=O)CCO + C#N -> CSCC(O)(C#N)CCO: -44.1
- CSCC(=O)CCO + OO -> CS(=O)CC(=O)CCO + O: -220.1
- CSCC(=O)CCO -> CSCC(=O)CC=O + [H][H]: 86.1
- CSCC(=O)CCO + C -> CCC(=O)CSC + CO: 31.1
- C[Si](C)(C)C(O)CC(=O)Cc1ccc(N)cc1 + CN -> CN=C(Cc1ccc(N)cc1)CC(O)[Si](C)(C)C + O: -5.0
- C[Si](C)(C)C(O)CC(=O)Cc1ccc(N)cc1 + ClCl -> C[Si](C)(C)C(O)CC(=O)Cc1ccc(N)cc1Cl + Cl: -126.9
- C[Si](C)(C)C(O)CC(=O)Cc1ccc(N)cc1 + O -> C[Si](C)(C)C(O)CC(O)(O)Cc1ccc(N)cc1: -25.2
- C[Si](C)(C)C(O)CC(=O)Cc1ccc(N)cc1 -> C[Si](C)(C)C(=O)CC(=O)Cc1ccc(N)cc1 + [H][H]: 77.2
- C[Si](C)(C)C(O)CC(=O)Cc1ccc(N)cc1 + C -> CCC(O)[Si](C)(C)C + Nc1ccc(CC=O)cc1: 54.8
- C[Si](C)(C)C(O)CC(=O)Cc1ccc(N)cc1 + ClCl -> C[Si](C)(C)C(O)CC(=O)Cc1ccc(N)c(Cl)c1 + Cl: -129.3
- C[Si](C)(C)C(O)CC(=O)Cc1ccc(N)cc1 + ClCl -> C[Si](C)(CCl)C(O)CC(=O)Cc1ccc(N)cc1 + Cl: -103.1
- C[Si](C)(C)C(O)CC(=O)Cc1ccc(N)cc1 + O[N+](=O)[O-] -> C[Si](C)(C)C(O)CC(=O)Cc1ccc(N)cc1[N+](=O)[O-] + O: -123.2
- C[Si](C)(C)CC(=O)CC(O)C=O + C -> CC[Si](C)(C)C + O=CCC(O)C=O: 70.7
- C[Si](C)(C)CC(=O)CC(O)C=O -> C[Si](C)(C)CC(=O)CC(=O)C=O + [H][H]: 91.8
- C[Si](C)(C)CC(=O)CC(O)C=O + OO -> C[Si](C)(C)CC(=O)CC(O)C(=O)O + O: -367.3
- C[Si](C)(C)CC(=O)CC(O)C=O + CN -> CN=C(CC(O)C=O)C[Si](C)(C)C + O: 4.4
- C[Si](C)(C)CC(=O)CC(O)C=O + O -> C[Si](C)(C)CC(=O)CC(O)C(O)O: -28.6
- C[Si](C)(C)CC(=O)CC(O)C=O + NO -> C[Si](C)(C)CC(=O)CC(O)C=NO + O: -46.0
- C[Si](C)(C)CC(=O)CC(O)C=O + [H][H] -> C[Si](C)(C)CC(O)CC(O)C=O: -43.3
- C[Si](C)(C)CC(=O)CC(O)C=O + C#N -> C[Si](C)(C)CC(=O)CC(O)C(O)C#N: -58.8
- C[Si](C)(C)CC(=O)CC(O)Cc1ccccc1 -> C[Si](C)(C)CC(=O)CC(=O)Cc1ccccc1 + [H][H]: 71.7
- C[Si](C)(C)CC(=O)CC(O)Cc1ccccc1 + O[N+](=O)[O-] -> C[Si](C)(C)CC(=O)CC(O)Cc1ccccc1[N+](=O)[O-] + O: -110.6
- C[Si](C)(C)CC(=O)CC(O)Cc1ccccc1 -> C[Si](C)(C)CC(=O)CC=Cc1ccccc1 + O: 52.4
- C[Si](C)(C)CC(=O)CC(O)Cc1ccccc1 -> C[Si](C)(C)CC(=O)C=CCc1ccccc1 + O: 55.2
- C[Si](C)(C)CC(=O)CC(O)Cc1ccccc1 + [H][H] -> C[Si](C)(C)CC(O)CC(O)Cc1ccccc1: -34.7
- C[Si](C)(C)CC(=O)CC(O)Cc1ccccc1 + C -> CCC(O)Cc1ccccc1 + C[Si](C)(C)CC=O: 54.7
- C[Si](C)(C)CC(=O)CC(O)Cc1ccccc1 + ClCl -> C[Si](C)(C)CC(=O)CC(O)Cc1ccccc1Cl + Cl: -124.5
- C[Si](C)(C)CC(=O)CC(O)Cc1ccccc1 + CO -> COC(O)(CC(O)Cc1ccccc1)C[Si](C)(C)C: -3.1
- Cc1ccc(C(O)CC(=O)CCl)cc1 + C#N -> Cc1ccc(C(O)CC(O)(C#N)CCl)cc1: -52.6
- Cc1ccc(C(O)CC(=O)CCl)cc1 + O -> Cc1ccc(C(O)CC(O)(O)CCl)cc1: -37.7
- Cc1ccc(C(O)CC(=O)CCl)cc1 + NO -> Cc1ccc(C(O)CC(CCl)=NO)cc1 + O: -53.7
- Cc1ccc(C(O)CC(=O)CCl)cc1 + ClCl -> Cc1ccc(C(O)CC(=O)CCl)c(Cl)c1 + Cl: -128.8
- Cc1ccc(C(O)CC(=O)CCl)cc1 -> Cc1ccc(C=CC(=O)CCl)cc1 + O: 27.9
- Cc1ccc(C(O)CC(=O)CCl)cc1 + ClCl -> O=C(CCl)CC(O)c1ccc(CCl)cc1 + Cl: -114.3
- Cc1ccc(C(O)CC(=O)CCl)cc1 + O -> Cc1ccc(C(O)CC(=O)CO)cc1 + Cl: 7.4
- Cc1ccc(C(O)CC(=O)CCl)cc1 + O[N+](=O)[O-] -> Cc1ccc(C(O)CC(=O)CCl)cc1[N+](=O)[O-] + O: -120.8
- Cc1ccc(C(O)CC(=O)C[SiH3])cc1 + O[N+](=O)[O-] -> Cc1ccc(C(O)CC(=O)C[SiH3])c([N+](=O)[O-])c1 + O: -123.7
- Cc1ccc(C(O)CC(=O)C[SiH3])cc1 + O -> Cc1ccc(C(O)CC(O)(O)C[SiH3])cc1: -20.6
- Cc1ccc(C(O)CC(=O)C[SiH3])cc1 + CN -> CN=C(C[SiH3])CC(O)c1ccc(C)cc1 + O: -4.6
- Cc1ccc(C(O)CC(=O)C[SiH3])cc1 + C#N -> Cc1ccc(C(O)CC(O)(C#N)C[SiH3])cc1: -39.3
- Cc1ccc(C(O)CC(=O)C[SiH3])cc1 + C -> CC[SiH3] + Cc1ccc(C(O)CC=O)cc1: 53.6
- Cc1ccc(C(O)CC(=O)C[SiH3])cc1 + [H][H] -> Cc1ccc(C(O)CC(O)C[SiH3])cc1: -49.0
- Cc1ccc(C(O)CC(=O)C[SiH3])cc1 -> Cc1ccc(C=CC(=O)C[SiH3])cc1 + O: 33.1
- Cc1ccc(C(O)CC(=O)C[SiH3])cc1 -> Cc1ccc(C(=O)CC(=O)C[SiH3])cc1 + [H][H]: 60.4
- Cc1ccc(CC(=O)CC(O)c2cccs2)cc1 + ClCl -> O=C(Cc1ccc(CCl)cc1)CC(O)c1cccs1 + Cl: -113.0
- Cc1ccc(CC(=O)CC(O)c2cccs2)cc1 -> Cc1ccc(CC(=O)CC(=O)c2cccs2)cc1 + [H][H]: 50.1
- Cc1ccc(CC(=O)CC(O)c2cccs2)cc1 + O[N+](=O)[O-] -> Cc1ccc(CC(=O)CC(O)c2sccc2[N+](=O)[O-])cc1 + O: -133.9
- Cc1ccc(CC(=O)CC(O)c2cccs2)cc1 + CO -> COC(O)(Cc1ccc(C)cc1)CC(O)c1cccs1: -32.5
- Cc1ccc(CC(=O)CC(O)c2cccs2)cc1 + C -> Cc1ccc(CC(=O)CCO)cc1 + Cc1cccs1: 22.1
- Cc1ccc(CC(=O)CC(O)c2cccs2)cc1 + O[N+](=O)[O-] -> Cc1ccc(CC(=O)CC(O)c2cccs2)c([N+](=O)[O-])c1 + O: -121.6
- Cc1ccc(CC(=O)CC(O)c2cccs2)cc1 + ClCl -> Cc1ccc(CC(=O)CC(O)(Cl)c2cccs2)cc1 + Cl: -139.9
- Cc1ccc(CC(=O)CC(O)c2cccs2)cc1 + ClCl -> Cc1ccc(CC(=O)CC(O)c2sccc2Cl)cc1 + Cl: -129.2
- N#CC(O)CC(=O)CCl + NO -> N#CC(O)CC(CCl)=NO + O: -50.1
- N#CC(O)CC(=O)CCl + C#N -> N#CC(O)CC(O)(C#N)CCl: -43.6
- N#CC(O)CC(=O)CCl + O -> N#CC(O)CC(=O)CO + Cl: 8.4
- N#CC(O)CC(=O)CCl + C -> CC(=O)CC(O)C#N + CCl: -0.1
- N#CC(O)CC(=O)CCl -> N#CC(=O)CC(=O)CCl + [H][H]: 94.6
- N#CC(O)CC(=O)CCl + CO -> COC(O)(CCl)CC(O)C#N: -42.9
- N#CC(O)CC(=O)CCl + ClCl -> N#CC(O)C(Cl)C(=O)CCl + Cl: -100.7
- N#CC(O)CC(=O)CCl + C -> CCC(=O)CCl + N#CCO: 27.7